Bond strengths of CC(C)(F)CO, computed (gas phase, 298.15 K, from a machine-learned potential, ±0.018 eV)

| bond | radicals formed | bond dissociation enthalpy (eV) |
| --- | --- | --- |
| C-F | C[C](C)CO + [F] | 5.096 |
| O-H | CC(C)(F)C[O] + [H] | 4.602 |
| C-H | [CH2]C(C)(F)CO + [H] | 4.478 |
| C-O | [CH2]C(C)(C)F + [OH] | 4.187 |
| C-H | CC(C)(F)[CH]O + [H] | 4.164 |
| C-C | [CH3] + C[C](F)CO | 4.008 |
| C-C | C[C](C)F + [CH2]O | 3.822 |